## Isomers of C11H16O3, calculated (isolated molecules, 298.15 K, machine-learned potential, ±0.01 eV)

{"isomer": "OCC[C@@H](O)[C@H](O)Cc1ccccc1", "relative_enthalpy_ev": 0.000}
{"isomer": "OCC[C@@H](O)[C@@H](O)Cc1ccccc1", "relative_enthalpy_ev": 0.013}